Bond dissociation enthalpies (calculated, gas phase, 298.15 K, some bonds left out, ±0.02 eV):

**OB(OCCCc1ccc2c(c1)CCC2)c1nn[nH]n1**

| bond | radicals formed | bond dissociation enthalpy (eV) |
| --- | --- | --- |
| C-C | [CH2]COB(O)c1nn[nH]n1 + [CH2]c1ccc2c(c1)CCC2 | 3.429 |
| C-H | OB(OCCCc1ccc2c(c1)CC[CH]2)c1nn[nH]n1 + [H] | 3.774 |
| C-H | OB(OCCCc1ccc2c(c1)[CH]CC2)c1nn[nH]n1 + [H] | 3.779 |
| C-H | OB(OCC[CH]c1ccc2c(c1)CCC2)c1nn[nH]n1 + [H] | 3.855 |
| C-C | [CH2]OB(O)c1nn[nH]n1 + [CH2]Cc1ccc2c(c1)CCC2 | 3.906 |
| C-H | OB(OCCCc1ccc2c(c1)C[CH]C2)c1nn[nH]n1 + [H] | 4.212 |
| C-H | OB(O[CH]CCc1ccc2c(c1)CCC2)c1nn[nH]n1 + [H] | 4.215 |
| C-O | [O]B(O)c1nn[nH]n1 + [CH2]CCc1ccc2c(c1)CCC2 | 4.217 |
| C-H | OB(OC[CH]Cc1ccc2c(c1)CCC2)c1nn[nH]n1 + [H] | 4.352 |
| C-C | [CH2]CCOB(O)c1nn[nH]n1 + [c]1ccc2c(c1)CCC2 | 4.511 |
| C-H | OB(OCCCc1[c]c2c(cc1)CCC2)c1nn[nH]n1 + [H] | 4.862 |
| C-H | OB(OCCCc1c[c]c2c(c1)CCC2)c1nn[nH]n1 + [H] | 4.869 |
| C-H | OB(OCCCc1[c]cc2c(c1)CCC2)c1nn[nH]n1 + [H] | 4.887 |
| N-H | OB(OCCCc1ccc2c(c1)CCC2)C1=N[N]N=N1 + [H] | 4.889 |
| O-H | [O]B(OCCCc1ccc2c(c1)CCC2)c1nn[nH]n1 + [H] | 5.175 |
| C-B | O[B]OCCCc1ccc2c(c1)CCC2 + [c]1nn[nH]n1 | 5.674 |
| B-O | O[B]c1nn[nH]n1 + [O]CCCc1ccc2c(c1)CCC2 | 6.116 |
| B-O | [OH] + [B](OCCCc1ccc2c(c1)CCC2)c1nn[nH]n1 | 6.585 |

**C[Si](C)(C)CN=C=S**

| bond | radicals formed | bond dissociation enthalpy (eV) |
| --- | --- | --- |
| C-N | [CH2][Si](C)(C)C + [N]=C=S | 3.126 |
| C-Si | C[Si](C)C + [CH2]N=C=S | 3.557 |
| C-H | C[Si](C)(C)[CH]N=C=S + [H] | 3.796 |
| C-Si | [CH3] + C[Si](C)CN=C=S | 4.029 |
| C-H | [CH2][Si](C)(C)CN=C=S + [H] | 4.399 |

**CSCOC(=O)C(N)CN**

| bond | radicals formed | bond dissociation enthalpy (eV) |
| --- | --- | --- |
| C-C | CSCOC(=O)[CH]N + [CH2]N | 2.827 |
| C-S | C[S] + [CH2]OC(=O)C(N)CN | 3.136 |
| C-S | [CH3] + NCC(N)C(=O)OC[S] | 3.191 |
| C-H | CSCOC(=O)[C](N)CN + [H] | 3.435 |
| C-N | CSCOC(=O)[CH]CN + [NH2] | 3.563 |
| C-C | CSCO[C]=O + N[CH]CN | 3.706 |
| C-N | [CH2]C(N)C(=O)OCSC + [NH2] | 3.788 |
| C-H | CSCOC(=O)C(N)[CH]N + [H] | 4.007 |
| C-H | CS[CH]OC(=O)C(N)CN + [H] | 4.106 |
| C-H | [CH2]SCOC(=O)C(N)CN + [H] | 4.117 |
| C-O | CSC[O] + NCC(N)[C]=O | 4.170 |
| N-H | CSCOC(=O)C([NH])CN + [H] | 4.397 |
| N-H | CSCOC(=O)C(N)C[NH] + [H] | 4.416 |

**O=C(O)CCC(=O)F**

| bond | radicals formed | bond dissociation enthalpy (eV) |
| --- | --- | --- |
| C-C | [CH2]C(=O)O + [CH2]C(=O)F | 3.597 |
| C-C | O=[C]O + [CH2]CC(=O)F | 4.050 |
| C-H | O=C(F)[CH]CC(=O)O + [H] | 4.136 |
| C-H | O=C(O)[CH]CC(=O)F + [H] | 4.164 |
| C-C | [CH2]CC(=O)O + O=[C]F | 4.210 |
| C-O | O=[C]CCC(=O)F + [OH] | 4.796 |
| O-H | [O]C(=O)CCC(=O)F + [H] | 4.826 |
| C-F | O=[C]CCC(=O)O + [F] | 5.296 |